# Bonds broken and formed (calculated, isolated molecules, 298.15 K, bond dissociation enthalpies in kJ/mol, ±2 kJ/mol)

CC(=O)C(=O)CS(C)=O + C (methane) → CC (ethane) + CS(=O)CC(=O)C=O: ΔH 50.4 kJ/mol
  broken: C-C in CC(=O)C(=O)CS(C)=O 354.6, C-H in C (methane) 438.0
  formed: C-C in CC (ethane) 376.5, C-H in CS(=O)CC(=O)C=O 365.7